# Binding of pairs of molecules, computed (isolated molecules, best geometry found, against the relaxed molecules far apart, from a machine-learned potential, ±0.1 kcal/mol)

pair,binding energy (kcal/mol)
N/N=C/Br with CC,2.5
CC#CCC with C#C,2.9
OCC(Cl)Cl with CBr,3.7
C/C=C/N(C)C with C#C,3.9
CC[SiH3] with CNC(C)=O,4.2
CCC(Br)Br with CS,4.2
CC#C/C=C/S with N,4.3
F/C=C/P with c1cnc[nH]1,4.5
CCC[N+](=O)[O-] with ClC(Cl)Cl,5.2
N#CCS with Cl,5.4
CC=O with O=S=O,6.1
C#CC(=C)C=C with O=c1cc[nH]c(=O)[nH]1,6.6